**Reaction enthalpies from bond strengths (calculated, isolated molecules, 298.15 K, bond dissociation enthalpies in kJ/mol, from a machine-learned potential, ±2 kJ/mol)**

OC(CF)CCc1ccccc1 + ClCl (chlorine) -> OC(CF)C(Cl)Cc1ccccc1 + Cl (hydrogen chloride): ΔH -126.9 kJ/mol
  broken: C-H in OC(CF)CCc1ccccc1 421.5, Cl-Cl in ClCl (chlorine) 242.0
  formed: C-Cl in OC(CF)C(Cl)Cc1ccccc1 359.3, H-Cl in Cl (hydrogen chloride) 431.1